# Electron affinities of radicals, computed (gas phase, 298.15 K, ±2 kJ/mol)

{"radical": "C[CH]S(=O)(=O)O", "anion": "C[CH-]S(=O)(=O)O", "electron_affinity_kj_per_mol": 201}
{"radical": "CCS([O])(=O)=O", "anion": "CCS(=O)(=O)[O-]", "electron_affinity_kj_per_mol": 432}
{"radical": "[CH2]C(=O)C(O)C(F)(F)F", "anion": "[CH2-]C(=O)C(O)C(F)(F)F", "electron_affinity_kj_per_mol": 264}
{"radical": "CC(=O)[C](O)C(F)(F)F", "anion": "CC(=O)[C-](O)C(F)(F)F", "electron_affinity_kj_per_mol": 212}
{"radical": "CC(=O)C([O])C(F)(F)F", "anion": "CC(=O)C([O-])C(F)(F)F", "electron_affinity_kj_per_mol": 298}
{"radical": "NC1CCCC([S])O1", "anion": "NC1CCCC([S-])O1", "electron_affinity_kj_per_mol": 229}
{"radical": "[C]#CC=CCNC(C)=O", "anion": "[C-]#CC=CCNC(C)=O", "electron_affinity_kj_per_mol": 347}
{"radical": "C#CC=CC[N]C(C)=O", "anion": "C#CC=CC[N-]C(C)=O", "electron_affinity_kj_per_mol": 289}
{"radical": "C#CC=CCNC([CH2])=O", "anion": "C#CC=CCNC([CH2-])=O", "electron_affinity_kj_per_mol": 165}